**Conformers, computed (isolated molecules, atoms numbered as in the SMILES, hydrogens last, ±0.004 eV)**

COC(=O)[C@H]1Cc2nc([C@H](N)C(F)F)[nH]c2SCN1

conformer: shape | relative energy (eV)
1: C1-O2-C3-O4 1°; O2-C3-C5-C6 90°; N8-C9-C10-N11 165°; C9-C10-N11-H27 165°; C9-C10-C12-F13 -171° | 0.000
2: C1-O2-C3-O4 6°; O2-C3-C5-C6 59°; N8-C9-C10-N11 158°; C9-C10-N11-H27 -75°; C9-C10-C12-F13 -173° | 0.020
3: C1-O2-C3-O4 1°; O2-C3-C5-C6 89°; N8-C9-C10-N11 -7°; C9-C10-N11-H27 -49°; C9-C10-C12-F13 57° | 0.076
4: C1-O2-C3-O4 1°; O2-C3-C5-C6 -75°; N8-C9-C10-N11 -148°; C9-C10-N11-H27 65°; C9-C10-C12-F13 -64° | 0.145
5: C1-O2-C3-O4 -1°; O2-C3-C5-C6 -164°; N8-C9-C10-N11 163°; C9-C10-N11-H27 -77°; C9-C10-C12-F13 72° | 0.145

COC(=O)[C@H]1Cc2nc([C@@H](N)C(F)F)[nH]c2SCN1

1: C1-O2-C3-O4 -1°; O2-C3-C5-C6 45°; N8-C9-C10-N11 -162°; C9-C10-N11-H27 77°; C9-C10-C12-F13 171° | 0.000
2: C1-O2-C3-O4 2°; O2-C3-C5-C6 -74°; N8-C9-C10-N11 13°; C9-C10-N11-H27 50°; C9-C10-C12-F13 61° | 0.052
3: C1-O2-C3-O4 -1°; O2-C3-C5-C6 -165°; N8-C9-C10-N11 -164°; C9-C10-N11-H27 -165°; C9-C10-C12-F13 171° | 0.062
4: C1-O2-C3-O4 1°; O2-C3-C5-C6 80°; N8-C9-C10-N11 -162°; C9-C10-N11-H27 77°; C9-C10-C12-F13 171° | 0.088
5: C1-O2-C3-O4 -1°; O2-C3-C5-C6 43°; N8-C9-C10-N11 11°; C9-C10-N11-H27 -62°; C9-C10-C12-F13 -58°; hydrogen bond N19-H···O4 2.15 Å | 0.096

C1CC[C@H]2CCC[C@H]3CCN[C@@H]3[C@H]2CC1

conformer: shape; relative energy (eV)
1: differs in other angles; 0.000
2: differs in other angles; 0.086
3: differs in other angles; 0.131
4: differs in other angles; 0.166
5: differs in other angles; 0.187

C1CC[C@H]2CCC[C@H]3CCN[C@@H]3[C@@H]2CC1

1: differs in other angles; 0.000
2: differs in other angles; 0.091
3: differs in other angles; 0.225
4: differs in other angles; 0.256

CP(C)[C@H]1CC[C@H](CCl)C1=O

conformer: shape | relative energy (eV)
1: C1-P2-C4-C5 177°; C6-C7-C8-Cl9 65° | 0.000
2: C1-P2-C4-C5 166°; C6-C7-C8-Cl9 64° | 0.007
3: C1-P2-C4-C5 165°; C6-C7-C8-Cl9 -58° | 0.012
4: C1-P2-C4-C5 174°; C6-C7-C8-Cl9 -56° | 0.021
5: C1-P2-C4-C5 76°; C6-C7-C8-Cl9 -53° | 0.022

Nc1nsnc1C#Cc1nnc(OC(F)(F)F)s1

1: H19-N1-C2-N3 20°; N11-C12-O13-C14 0°; C12-O13-C14-F15 -61° | 0.000
2: H19-N1-C2-N3 -20°; N11-C12-O13-C14 -128°; C12-O13-C14-F15 174° | 0.043